# Electron affinities of radicals (calculated, isolated molecules, 298.15 K, ±0.5 kcal/mol)

| radical | anion | electron affinity (kcal/mol) |
| --- | --- | --- |
| [CH2]C(=O)NCC(=O)OCO | [CH2-]C(=O)NCC(=O)OCO | 43.7 |
| CC(=O)[N]CC(=O)OCO | CC(=O)[N-]CC(=O)OCO | 70.5 |
| CC(=O)N[CH]C(=O)OCO | CC(=O)N[CH-]C(=O)OCO | 46.1 |
| [O]CCc1ccsc1 | [O-]CCc1ccsc1 | 49.1 |
| [NH]C(=O)C1(NO)CC1O | [NH-]C(=O)C1(NO)CC1O | 79.9 |
| NC(=O)C1([N]O)CC1O | NC(=O)C1([N-]O)CC1O | 34.4 |
| [NH]C1COC(Cl)C1 | [NH-]C1COC(Cl)C1 | 32.0 |
| [CH2]C(=O)OC1CCCC(S(C)(=O)=O)N1 | [CH2-]C(=O)OC1CCCC(S(C)(=O)=O)N1 | 53.6 |
| CC(=O)OC1CCC[C](S(C)(=O)=O)N1 | CC(=O)OC1CCC[C-](S(C)(=O)=O)N1 | 33.7 |
| [CH2]S(=O)(=O)C1CCCC(OC(C)=O)N1 | [CH2-]S(=O)(=O)C1CCCC(OC(C)=O)N1 | 56.1 |
| CC[CH]C(=O)OCN(C)C | CC[CH-]C(=O)OCN(C)C | 39.7 |
| NCC(CO)B([O])O | NCC(CO)B([O-])O | 67.1 |
| N#C[C](CCl)C(=O)NC[N+](=O)[O-] | N#C[C-](CCl)C(=O)NC[N+](=O)[O-] | 81.4 |
| N#CC(CCl)C(=O)[N]C[N+](=O)[O-] | N#CC(CCl)C(=O)[N-]C[N+](=O)[O-] | 100.2 |